# Conformers, computed (isolated molecules, atoms numbered as in the SMILES, hydrogens last, machine-learned potential, ±0.1 kcal/mol)

## FC(F)(F)c1cncnc1/C=N\c1ccc2c(n1)CCCC2

conformer: shape, relative energy (kcal/mol)
- 1: F1-C2-C5-C6 -116°; N9-C10-C11-N12 -54°; C11-N12-C13-C14 140°, 0.00
- 2: F1-C2-C5-C6 84°; N9-C10-C11-N12 -120°; C11-N12-C13-C14 -146°, 0.46

## FC(F)(F)c1cnnc2cc(/C=C/c3nnn[nH]3)ccc12

- 1: F1-C2-C5-C6 -120°; C10-C11-C12-C13 -176°; C12-C13-C14-N15 0°, 0.00
- 2: F1-C2-C5-C6 0°; C10-C11-C12-C13 -17°; C12-C13-C14-N15 1°, 0.22

## FC(F)(F)c1csnn1

- 1: F1-C2-C5-C6 0°, 0.00
- 2: F1-C2-C5-C6 179°, 1.17

## FC(F)(F)c1n[nH]c(Cl)c1/N=C\c1cccc2nsnc12

- 1: F1-C2-C5-N6 -115°; C8-C10-N11-C12 -61°; N11-C12-C13-C14 -43°, 0.00
- 2: F1-C2-C5-N6 -36°; C8-C10-N11-C12 -128°; N11-C12-C13-C14 -137°, 0.49
- 3: F1-C2-C5-N6 -83°; C8-C10-N11-C12 128°; N11-C12-C13-C14 -42°, 0.73
- 4: F1-C2-C5-N6 -55°; C8-C10-N11-C12 63°; N11-C12-C13-C14 -136°, 1.35